Vibrations, calculated (isolated molecules, harmonic):

CC(C)C/N=C/c1ccc(Cl)cc1, C11H14ClN

Frequencies (harmonic, cm-1): 33, 41, 59, 81, 139, 180, 222, 248, 255, 265, 305, 355, 364, 416, 423, 428, 457, 516, 572, 640, 716, 724, 830, 842, 852, 866, 932, 934, 956, 968, 978, 995, 1002, 1034, 1068, 1116, 1120, 1160, 1182, 1189, 1205, 1248, 1274, 1311, 1321, 1328, 1375, 1380, 1406, 1407, 1422, 1436, 1490, 1496, 1501, 1511, 1518, 1529, 1617, 1644, 1702, 2952, 3001, 3024, 3028, 3041, 3059, 3097, 3103, 3112, 3121, 3177, 3202, 3215, 3216
Zero-point energy: 141.4 kcal/mol
Entropy at 298.15 K (vibrations below 60 cm^-1 counted as 60): 480.0 J/(mol K)
Rotational constants (GHz): 2.688, 0.217, 0.213

C/C=N/CC#N, C4H6N2

Frequencies (harmonic, cm-1): 64, 146, 197, 282, 318, 357, 485, 596, 862, 915, 956, 1018, 1075, 1098, 1173, 1258, 1361, 1395, 1425, 1482, 1483, 1488, 1732, 2304, 3007, 3010, 3046, 3094, 3111, 3160
Zero-point energy: 59.9 kcal/mol
Entropy at 298.15 K (vibrations below 60 cm^-1 counted as 60): 338.9 J/(mol K)
Rotational constants (GHz): 13.335, 1.604, 1.512

C/C=N\CC#N, C4H6N2

Frequencies (harmonic, cm-1): 86, 102, 169, 305, 347, 414, 526, 664, 810, 897, 954, 1004, 1019, 1084, 1142, 1254, 1355, 1395, 1420, 1474, 1491, 1505, 1712, 2294, 3045, 3048, 3117, 3119, 3121, 3145
Zero-point energy: 60.1 kcal/mol
Entropy at 298.15 K (vibrations below 60 cm^-1 counted as 60): 337.3 J/(mol K)
Rotational constants (GHz): 5.974, 2.913, 2.212